**Calculated effects of one substituent (gas phase, 298.15 K, machine-learned potential, ±2 kJ/mol)**

**Bond dissociation enthalpy**

| substituent | molecule | product | bond dissociation enthalpy (kJ/mol) |
| --- | --- | --- | --- |
| aminomethyl | CC(C)(C)c1cccc(CN)c1 | CC(C)(C)c1[c]ccc(CN)c1 + [H] | 466.2 |
| acetyl | CC(=O)c1cccc(C(C)(C)C)c1 | CC(=O)c1cc[c]c(C(C)(C)C)c1 + [H] | 466.3 |
| methyl | Cc1cccc(C(C)(C)C)c1 | Cc1cc[c]c(C(C)(C)C)c1 + [H] | 466.7 |
| benzyl | CC(C)(C)c1cccc(Cc2ccccc2)c1 | CC(C)(C)c1[c]ccc(Cc2ccccc2)c1 + [H] | 466.8 |
| vinyl | C=Cc1cccc(C(C)(C)C)c1 | C=Cc1cc[c]c(C(C)(C)C)c1 + [H] | 467.1 |

| substituent | molecule | product | bond dissociation enthalpy (kJ/mol) |
| --- | --- | --- | --- |
| phenyl | CC(CCC(F)(F)F)c1ccccc1 | C[CH]c1ccccc1 + [CH2]CC(F)(F)F | 326.0 |
| cyano | CC(C#N)CCC(F)(F)F | C[CH]C#N + [CH2]CC(F)(F)F | 341.2 |
| methyl | CC(C)CCC(F)(F)F | C[CH]C + [CH2]CC(F)(F)F | 370.0 |
| chloro | CC(Cl)CCC(F)(F)F | C[CH]Cl + [CH2]CC(F)(F)F | 371.6 |
| aminomethyl | CC(CN)CCC(F)(F)F | C[CH]CN + [CH2]CC(F)(F)F | 372.4 |

**Proton affinity**

| substituent | molecule | product | proton affinity (kJ/mol) |
| --- | --- | --- | --- |
| bromo | CC(COc1ccccc1)OC(=O)CBr | CC(COc1ccccc1)OC(=[OH+])CBr | 848.5 |
| trifluoromethyl | CC(COc1ccccc1)OC(=O)CC(F)(F)F | CC(COc1ccccc1)OC(=[OH+])CC(F)(F)F | 853.6 |
| dihydroxyboryl | CC(COc1ccccc1)OC(=O)CB(O)O | CC(COc1ccccc1)OC(=[OH+])CB(O)O | 878.1 |
| H | CC(=O)OC(C)COc1ccccc1 | CC(=[OH+])OC(C)COc1ccccc1 | 882.7 |
| 2-hydroxyethyl | CC(COc1ccccc1)OC(=O)CCCO | CC(COc1ccccc1)OC(=[OH+])CCCO | 904.4 |